Isomers (calculated, gas phase, 298.15 K, from a machine-learned potential, ±0.2 kcal/mol)

**C14H18N4OS**

{"isomer": "O=C(c1cccnn1)[C@H]1CSC[C@H]2[C@H]3NCC[C@@H]3N[C@H]21", "relative_enthalpy_kcal_per_mol": 14.1}
{"isomer": "O=C(c1cccnn1)[C@H]1CSC[C@H]2[C@@H]3NCC[C@H]3N[C@H]21", "relative_enthalpy_kcal_per_mol": 13.0}
{"isomer": "O=C(c1cccnn1)[C@H]1CSC[C@H]2[C@@H]3NCC[C@H]3N[C@@H]21", "relative_enthalpy_kcal_per_mol": 12.8}
{"isomer": "O=C(c1cccnn1)[C@H]1CSC[C@H]2[C@H]3NCC[C@H]3N[C@H]21", "relative_enthalpy_kcal_per_mol": 0.0}

**C9H14O4**

{"isomer": "C=C[C@H](OC/C=C\\OC)C(=O)OC", "relative_enthalpy_kcal_per_mol": 1.4}
{"isomer": "C=C[C@H](OC/C=C/OC)C(=O)OC", "relative_enthalpy_kcal_per_mol": 0.0}

**C9H13F3OS**

{"isomer": "FC(F)(F)O[C@H]1CCC[C@@H]2CCS[C@H]21", "relative_enthalpy_kcal_per_mol": 1.2}
{"isomer": "FC(F)(F)O[C@H]1CCC[C@H]2CCS[C@H]21", "relative_enthalpy_kcal_per_mol": 0.6}
{"isomer": "FC(F)(F)O[C@H]1CCC[C@H]2CCS[C@@H]21", "relative_enthalpy_kcal_per_mol": 0.3}
{"isomer": "FC(F)(F)O[C@H]1CCC[C@@H]2CCS[C@@H]21", "relative_enthalpy_kcal_per_mol": 0.0}